## Isomers, calculated (gas phase, 298.15 K)

### C16H23ClN2O2S2 (±0.3 kcal/mol)

isomer: relative enthalpy (kcal/mol)
Cc1nc(S)ccc1[C@H](Cl)OCCC[C@H]1CC[C@@H](C(N)=O)SC1: 0.0
Cc1nc(S)ccc1[C@H](Cl)OCCC[C@@H]1CC[C@H](C(N)=O)SC1: 2.2
Cc1nc(S)ccc1[C@H](Cl)OCCC[C@@H]1CC[C@@H](C(N)=O)SC1: 4.1

### C10H12N2O3 (±0.7 kcal/mol)

NC(=O)CNC(=O)OCc1ccccc1: 0.0
CC(=O)Oc1c(CN)cccc1C(N)=O: 6.9
COc1cc(C(N)=O)ccc1NC(C)=O: 7.0
CC(=O)CN(C(=O)O)c1ccc(N)cc1: 8.4
CC(=O)Nc1cccc(OCC(N)=O)c1: 9.4
CO/C(CC(=O)O)=N/Cc1ccncc1: 32.0
COC(=O)c1ccc(CN)c(/C=N/O)c1: 57.5
NCc1c(O)ccc2noc(CCO)c12: 62.2
O=NOCC(=O)NCCc1ccccc1: 76.3
CO/C(Cc1ccccc1)=N/C[N+](=O)[O-]: 99.8
C/N=C(\Cc1ccc([N+](=O)[O-])cc1)OC: 100.9
O=[N+]([O-])[C@H]1CN(c2ccccc2)CCO1: 101.4

### C6H12O4 (±0.2 kcal/mol)

CC(=O)OC[C@H](O)[C@H](C)O: 0.0
CC(=O)OC[C@H](O)[C@@H](C)O: 0.4

### C10H11NO2 (±0.2 kcal/mol)

CC[C@H]1c2ccccc2[C@@H]1[N+](=O)[O-]: 0.0
CC[C@H]1c2ccccc2[C@H]1[N+](=O)[O-]: 0.1

### C12H13FN2 (±0.2 kcal/mol)

CN(/C=C/CF)Cc1ccc(C#N)cc1: 0.0
CN(/C=C\CF)Cc1ccc(C#N)cc1: 3.6

### C6H11NOS (±0.19 kcal/mol)

C=C[C@H](S)OC/C=C\N: 0.0
C=C[C@H](S)OC/C=C/N: 2.8

### C14H26N2O (±0.3 kcal/mol)

CN([C@H]1CCCOC1)[C@H]1NC[C@H]2CCCC[C@H]21: 0.0
CN([C@H]1CCCOC1)[C@H]1NC[C@H]2CCCC[C@@H]21: 2.1
CN([C@H]1CCCOC1)[C@H]1NC[C@@H]2CCCC[C@@H]21: 2.2
CN([C@H]1CCCOC1)[C@H]1NC[C@@H]2CCCC[C@H]21: 2.4

### C8H13NO4 (±0.2 kcal/mol)

CC(=O)OCOC(=O)/C=C/N(C)C: 0.0
CC(=O)OCOC(=O)/C=C\N(C)C: 5.6